Relaxed molecules: calculated positions (Å); atoms in the order of the SMILES, hydrogens last

atom x y z
C1 0.476 1.799 1.687
C2 0.358 1.090 0.371
O3 -0.033 1.624 -0.640
C4 0.793 -0.374 0.371
C5 2.262 -0.475 0.012
O6 0.090 -1.132 -0.626
S7 -1.478 -1.334 -0.436
C8 -2.105 -0.461 -1.822
O9 -1.741 -2.717 -0.611
O10 -1.861 -0.669 0.769
H11 1.406 1.541 2.194
H12 -0.347 1.461 2.319
H13 0.409 2.872 1.541
H14 0.597 -0.809 1.349
H15 2.425 -0.059 -0.980
H16 2.574 -1.516 0.021
H17 2.864 0.078 0.732
H18 -1.809 0.579 -1.737
H19 -1.694 -0.919 -2.717
H20 -3.185 -0.578 -1.795

Bonds of each atom but hydrogen, with their lengths:
C1: C2 1.499, H11 1.090, H12 1.091, H13 1.085
C2: C1 1.499, O3 1.208, C4 1.527
O3: C2 1.208
C4: C2 1.527, C5 1.516, O6 1.436, H14 1.088
C5: C4 1.516, H15 1.088, H16 1.087, H17 1.089
O6: C4 1.436, S7 1.592
S7: O6 1.592, C8 1.754, O9 1.419, O10 1.429
C8: S7 1.754, H18 1.085, H19 1.086, H20 1.087
O9: S7 1.419
O10: S7 1.429

Double bonds: C2=O3, S7=O9, S7=O10

C4 [C@H]: H14, C5, O6 anticlockwise seen from C2

SMILES: CC(=O)[C@H](C)OS(C)(=O)=O


atom x y z
C1 -3.530 1.664 -3.474
O2 -2.552 2.337 -2.705
C3 -1.981 1.643 -1.688
C4 -2.304 0.328 -1.355
C5 -1.656 -0.283 -0.284
C6 -0.694 0.390 0.458
C7 0.017 -0.286 1.597
N8 0.946 -1.322 1.138
C9 0.840 -2.610 1.559
O10 1.592 -3.511 1.240
C11 1.968 -0.986 0.191
S12 3.390 -0.083 0.887
C13 3.793 -1.262 2.172
O14 2.848 1.124 1.568
C15 -0.375 1.703 0.105
C16 -1.011 2.327 -0.953
H17 -3.106 0.791 -3.973
H18 -3.867 2.377 -4.218
H19 -4.375 1.355 -2.857
H20 -3.049 -0.222 -1.909
H21 -1.911 -1.306 -0.033
H22 -0.696 -0.782 2.257
H23 0.569 0.452 2.176
H24 -0.015 -2.759 2.233
H25 2.354 -1.900 -0.259
H26 1.568 -0.320 -0.574
H27 4.664 -0.869 2.689
H28 4.006 -2.230 1.725
H29 2.949 -1.331 2.856
H30 0.392 2.228 0.663
H31 -0.771 3.343 -1.234

Bonds of each atom but hydrogen, with their lengths:
C1: O2 1.414, H17 1.091, H18 1.084, H19 1.091
O2: C1 1.414, C3 1.357
C3: O2 1.357, C4 1.394, C16 1.396
C4: C3 1.394, C5 1.393, H20 1.079
C5: C4 1.393, C6 1.389, H21 1.084
C6: C5 1.389, C7 1.503, C15 1.397
C7: C6 1.503, N8 1.465, H22 1.091, H23 1.088
N8: C7 1.465, C9 1.359, C11 1.433
C9: N8 1.359, O10 1.216, H24 1.099
O10: C9 1.216
C11: N8 1.433, S12 1.823, H25 1.089, H26 1.090
S12: C11 1.823, C13 1.790, O14 1.488
C13: S12 1.790, H27 1.086, H28 1.087, H29 1.089
O14: S12 1.488
C15: C6 1.397, C16 1.383, H30 1.084
C16: C3 1.396, C15 1.383, H31 1.081

Double bonds: C9=O10, S12=O14
Aromatic bonds: C3:C4, C3:C16, C4:C5, C5:C6, C6:C15, C15:C16

SMILES: COc1ccc(CN(C=O)C[S@](C)=O)cc1